**Isomers (calculated, gas phase, 298.15 K)**

**C19H27NO2S (±1.4 kJ/mol)**

isomer	enthalpy above the lowest of these (kJ/mol)
O=C(N[C@H]1CCCc2sccc21)[C@@H]1O[C@H]1CCC1CCCCC1	5.4
O=C(N[C@H]1CCCc2sccc21)[C@@H]1O[C@@H]1CCC1CCCCC1	0.0
O=C(N[C@H]1CCCc2sccc21)[C@H]1O[C@H]1CCC1CCCCC1	5.0
O=C(N[C@H]1CCCc2sccc21)[C@H]1O[C@@H]1CCC1CCCCC1	3.6

**C15H18O (±1.1 kJ/mol)**

isomer	enthalpy above the lowest of these (kJ/mol)
C=C[C@H]1CCC=C[C@@H]1c1ccc(OC)cc1	0.0
C=C[C@H]1CCC=C[C@H]1c1ccc(OC)cc1	2.9

**C15H18N2O (±1.2 kJ/mol)**

isomer	enthalpy above the lowest of these (kJ/mol)
O[C@H](c1cncc2ccccc12)[C@H]1CCCCN1	0.0
O[C@H](c1cncc2ccccc12)[C@@H]1CCCCN1	0.3

**C5H5N5O2S (±2 kJ/mol)**

isomer	enthalpy above the lowest of these (kJ/mol)
NS(=O)(=O)c1cnc2nn[nH]c2c1	0.0
COC(=O)N(C#N)c1snnc1N	18.8
NS(=O)(=O)c1cncc2n[nH]nc12	5.0

**C14H22N4O3 (±1.3 kJ/mol)**

isomer	enthalpy above the lowest of these (kJ/mol)
O=C(Cc1[nH]cnc1CO)[C@H]1CNCN[C@H]2CCCO[C@H]21	4.1
O=C(Cc1[nH]cnc1CO)[C@H]1CNCN[C@@H]2CCCO[C@@H]21	16.0
O=C(Cc1[nH]cnc1CO)[C@H]1CNCN[C@@H]2CCCO[C@H]21	12.4
O=C(Cc1[nH]cnc1CO)[C@H]1CNCN[C@H]2CCCO[C@@H]21	0.0

**C8H15BSSi (±2 kJ/mol)**

isomer	enthalpy above the lowest of these (kJ/mol)
C[Si](C)(C)BCc1cccs1	123.9
C[Si](C)(C)CBc1cccs1	0.0